A relaxed molecule, calculated positions (Å). Atoms in no particular order

28
C11H10F3NO3
H 1.058 0.756 0.019
C -1.212 -0.851 0.498
C -0.188 -0.924 2.691
H 0.718 -1.002 4.634
F 3.077 -0.408 5.173
C -0.113 -0.439 1.378
O 0.012 1.115 -3.254
H -1.964 -1.482 0.957
C 0.972 0.372 1.019
H -1.922 -1.283 -3.203
H -1.020 -1.554 2.976
H -0.252 0.219 -5.237
C 1.856 0.188 3.254
C -1.997 -0.200 -3.302
C -0.781 0.422 -2.678
C 0.785 -0.616 3.627
N -1.492 -0.628 -0.732
H -3.007 -0.243 -5.184
H -2.204 1.290 -4.840
C 1.947 0.681 1.958
H 2.784 1.301 1.676
O -0.529 0.189 -1.351
O -1.027 -0.267 -5.535
F 2.521 1.659 4.960
F 4.071 0.832 3.717
C 2.889 0.566 4.277
H -2.878 0.101 -2.735
C -2.110 0.203 -4.762

Bonds of each atom but hydrogen, with their lengths:
C2: C6 1.467, H8 1.084, N17 1.281
C3: C6 1.402, H11 1.082, C16 1.385
F5: C26 1.337
C6: C2 1.467, C3 1.402, C9 1.401
O7: C15 1.200
C9: H1 1.075, C6 1.401, C20 1.388
C13: C16 1.390, C20 1.390, C26 1.502
C14: H10 1.090, C15 1.502, H27 1.090, C28 1.519
C15: O7 1.200, C14 1.502, O22 1.371
C16: C3 1.385, H4 1.081, C13 1.390
N17: C2 1.281, O22 1.406
C20: C9 1.388, C13 1.390, H21 1.079
O22: C15 1.371, N17 1.406
O23: H12 0.962, C28 1.411
F24: C26 1.340
F25: C26 1.335
C26: F5 1.337, C13 1.502, F24 1.340, F25 1.335
C28: C14 1.519, H18 1.087, H19 1.094, O23 1.411

Double bonds: C2=N17, O7=C15
Aromatic bonds: C3:C6, C3:C16, C6:C9, C9:C20, C13:C16, C13:C20

SMILES: O=C(CCO)O/N=C\c1ccc(C(F)(F)F)cc1

Atoms in the order of the SMILES: O7, C15, C14, C28, O23, O22, N17, C2, C6, C3, C16, C13, C26, F24, F25, F5, C20, C9